## Geometry and vibrations of COC(=O)[C@H]1CCC[C@@](F)(OCC(F)(F)F)C1, C10H14F4O3 (computed, isolated molecules, Å, at the energy minimum)

31
C10H14F4O3
F -1.1473 3.7655 3.0591
H -1.4481 2.6851 0.6915
C -0.1479 0.4152 -0.1758
O 0.7747 0.5714 -2.7963
H 2.3327 -0.8272 -0.2504
O -0.7163 1.2705 2.0311
H 2.0470 -0.9262 -4.5096
F -3.1291 3.8278 2.2084
H 1.9940 -2.2752 1.7397
O 0.7398 -1.6555 -3.0699
H 0.6424 1.1643 -0.2399
C 0.6167 -0.5342 -2.3427
C -0.4275 0.1330 1.2879
H -2.6354 1.4800 1.2672
F -1.5484 -0.7057 1.3323
C 1.4790 -1.5109 -0.2109
H -0.5416 -1.5683 -0.9139
C 1.1366 -1.8256 1.2402
C -2.1656 3.0094 2.6506
C 1.0915 -1.4392 -4.4415
H -1.0363 0.8317 -0.6494
H 1.7589 -2.4170 -0.7464
C 0.7117 -0.5694 1.9895
C 0.2824 -0.8512 -0.9062
H 0.3309 -0.8409 -4.9357
H 1.1525 -2.4258 -4.8849
H 0.3869 -0.7941 3.0043
F -2.6397 2.3590 3.7106
H 1.5408 0.1372 2.0521
H 0.3267 -2.5566 1.2704
C -1.7620 2.0729 1.5384

Harmonic vibrations (cm^-1): 22, 27, 42, 68, 82, 114, 128, 152, 160, 181, 188, 254, 278, 294, 307, 336, 362, 376, 388, 458, 498, 500, 539, 548, 576, 608, 685, 708, 772, 775, 832, 866, 878, 904, 934, 954, 972, 997, 1006, 1041, 1078, 1099, 1107, 1146, 1159, 1185, 1197, 1203, 1212, 1215, 1232, 1238, 1278, 1290, 1317, 1322, 1334, 1341, 1356, 1380, 1389, 1407, 1422, 1464, 1478, 1481, 1488, 1497, 1498, 1507, 1509, 1510, 1790, 3023, 3050, 3053, 3058, 3060, 3065, 3067, 3099, 3104, 3115, 3118, 3120, 3149, 3182
Zero-point energy: 641.2 kJ/mol
Entropy at 298.15 K (vibrations below 60 cm^-1 counted as 60): 549.5 J/(mol K)
Rotational constants (GHz): 0.910, 0.202, 0.180